Computed enthalpies of homolysis (isolated molecules, 298.15 K, from a machine-learned potential, ±0.4 kcal/mol)

Nc1csc(F)n1

bond,radicals formed,enthalpy of homolysis (kcal/mol)
C-F,Nc1cs[c]n1 + [F] (fluorine atom),123.5
C-H,Nc1[c]sc(F)n1 + [H] (hydrogen atom),114.0
C-N,[NH2] (amino radical) + Fc1n[c]cs1,107.8
N-H,[NH]c1csc(F)n1 + [H] (hydrogen atom),87.8

Nc1csc(N)n1

bond,radicals formed,enthalpy of homolysis (kcal/mol)
C-H,Nc1[c]sc(N)n1 + [H] (hydrogen atom),109.4
C-N,[NH2] (amino radical) + Nc1n[c]cs1,106.8
C-N,Nc1cs[c]n1 + [NH2] (amino radical),106.0
N-H,[NH]c1csc(N)n1 + [H] (hydrogen atom),85.5
N-H,[NH]c1nc(N)cs1 + [H] (hydrogen atom),82.5